A relaxed molecule: calculated positions (Å); atoms in no particular order

Positions:
C1 -3.050 1.951 -0.297
C2 -0.642 -1.439 -0.033
H3 2.516 -0.231 -0.173
C4 0.189 0.454 -1.435
H5 2.831 -1.963 1.567
H6 0.256 2.580 -1.676
H7 -4.080 1.873 -0.540
Br8 1.336 0.196 -3.010
C9 1.862 -1.806 1.118
H10 -1.618 -1.291 -0.474
H11 1.481 1.943 -0.582
C12 -0.462 2.154 0.318
C13 0.783 -2.592 1.506
H14 -0.248 3.159 0.679
H15 -1.296 -3.041 1.252
Cl16 1.012 -3.808 2.715
C17 -0.469 -2.419 0.939
C18 -1.885 2.052 -0.004
C19 0.438 1.851 -0.886
C20 1.676 -0.832 0.148
H21 -0.233 1.464 1.133
H22 -0.821 0.384 -1.830
C23 0.422 -0.637 -0.436

Bonds of each atom but hydrogen, with their lengths:
C1: H7 1.061, C18 1.206
C2: H10 1.081, C17 1.391, C23 1.392
C4: Br8 1.965, C19 1.522, H22 1.087, C23 1.498
Br8: C4 1.965
C9: H5 1.079, C13 1.390, C20 1.387
C12: H14 1.089, C18 1.463, C19 1.533, H21 1.092
C13: C9 1.390, Cl16 1.730, C17 1.385
Cl16: C13 1.730
C17: C2 1.391, C13 1.385, H15 1.081
C18: C1 1.206, C12 1.463
C19: C4 1.522, H6 1.090, H11 1.090, C12 1.533
C20: H3 1.082, C9 1.387, C23 1.397
C23: C2 1.392, C4 1.498, C20 1.397

Triple bond: C1#C18
Aromatic bonds: C2:C17, C2:C23, C9:C13, C9:C20, C13:C17, C20:C23

SMILES: C#CCC[C@@H](Br)c1ccc(Cl)cc1

Atoms in the order of the SMILES: C1, C18, C12, C19, C4, Br8, C23, C2, C17, C13, Cl16, C9, C20